## Effects of one substituent, calculated (isolated molecules, 298.15 K, machine-learned potential, ±2 kJ/mol)

### Bond dissociation enthalpy

| substituent | molecule | product | bond dissociation enthalpy (kJ/mol) |
| --- | --- | --- | --- |
| formyl | CC(CC=O)P(=O)(O)O | C[CH]P(=O)(O)O + [CH2]C=O | 347.4 |
| carbamoyl | CC(CC(N)=O)P(=O)(O)O | C[CH]P(=O)(O)O + [CH2]C(N)=O | 372.5 |
| methyl | CCC(C)P(=O)(O)O | [CH2]C + C[CH]P(=O)(O)O | 361.1 |
| H | CC(C)P(=O)(O)O | [CH3] + C[CH]P(=O)(O)O | 367.9 |
| hydroxy | CC(CO)P(=O)(O)O | C[CH]P(=O)(O)O + [CH2]O | 363.4 |
| trifluoromethyl | CC(CC(F)(F)F)P(=O)(O)O | C[CH]P(=O)(O)O + [CH2]C(F)(F)F | 373.1 |
| benzyl | CC(CCc1ccccc1)P(=O)(O)O | C[CH]P(=O)(O)O + [CH2]Cc1ccccc1 | 372.0 |
| acetyl | CC(=O)CC(C)P(=O)(O)O | [CH2]C(C)=O + C[CH]P(=O)(O)O | 356.7 |

| substituent | molecule | product | bond dissociation enthalpy (kJ/mol) |
| --- | --- | --- | --- |
| tert-butyl | CC(C)(C)c1ncccc1C=O | CC(C)(C)c1nc[c]cc1C=O + [H] | 475.4 |
| cyclopropyl | O=Cc1cccnc1C1CC1 | O=Cc1c[c]cnc1C1CC1 + [H] | 477.0 |
| methoxycarbonyl | COC(=O)c1ncccc1C=O | COC(=O)c1nc[c]cc1C=O + [H] | 475.3 |
| isopropenyl | C=C(C)c1ncccc1C=O | C=C(C)c1nc[c]cc1C=O + [H] | 475.7 |
| trifluoromethoxy | O=Cc1cccnc1OC(F)(F)F | O=Cc1c[c]cnc1OC(F)(F)F + [H] | 481.1 |
| acetamido | CC(=O)Nc1ncccc1C=O | CC(=O)Nc1nc[c]cc1C=O + [H] | 481.6 |
| methylperoxy | COOc1ncccc1C=O | COOc1nc[c]cc1C=O + [H] | 480.4 |
| amino | Nc1ncccc1C=O | Nc1nc[c]cc1C=O + [H] | 481.4 |
| diazomethyl | [N-]=[N+]=Cc1ncccc1C=O | [N-]=[N+]=Cc1nc[c]cc1C=O + [H] | 479.7 |
| carbamoyl | NC(=O)c1ncccc1C=O | NC(=O)c1nc[c]cc1C=O + [H] | 476.5 |
| formyl | O=Cc1cccnc1C=O | O=Cc1c[c]cnc1C=O + [H] | 475.6 |
| nitroamino | O=Cc1cccnc1N[N+](=O)[O-] | O=Cc1c[c]cnc1N[N+](=O)[O-] + [H] | 479.3 |

### Loss of water

| substituent | molecule | product | reaction enthalpy (kJ/mol) |
| --- | --- | --- | --- |
| amino | NCC(O)c1ccncc1 | NC=Cc1ccncc1 + O | 17.9 |
| carboxy | O=C(O)CC(O)c1ccncc1 | O=C(O)C=Cc1ccncc1 + O | 37.6 |
| formyl | O=CCC(O)c1ccncc1 | O=CC=Cc1ccncc1 + O | 29.0 |
| acetoxy | CC(=O)OCC(O)c1ccncc1 | CC(=O)OC=Cc1ccncc1 + O | 35.3 |
| methoxymethyl | COCCC(O)c1ccncc1 | COCC=Cc1ccncc1 + O | 43.8 |
| H | CC(O)c1ccncc1 | C=Cc1ccncc1 + O | 41.4 |